Electron affinities of radicals (computed, gas phase, 298.15 K, ±0.02 eV):

radical	anion	electron affinity (eV)
CC[N]C(=O)NC1CC1	CC[N-]C(=O)NC1CC1	2.400
CCNC(=O)[N]C1CC1	CCNC(=O)[N-]C1CC1	2.132